**Geometry (computed, isolated molecules, Å, at the energy minimum)**

47
C16H29NO
H 2.52 1.05 0.54
C 0.68 -1.65 -3.43
C -0.17 0.43 2.51
H 0.51 -1.27 -4.45
H -2.87 0.76 -1.75
H 1.74 -1.91 -3.34
H 0.11 2.34 -0.38
H -1.01 -1.17 0.36
C -0.07 1.41 0.18
C -1.47 0.88 -0.13
H -2.31 0.60 2.47
H 1.86 0.16 4.04
C -1.96 -1.67 -2.38
H 1.21 -0.86 1.41
C 0.92 -0.65 2.44
H -1.73 -1.04 2.73
C -1.71 -0.40 0.67
H 0.85 0.31 -2.57
C 0.13 1.68 1.67
C -1.55 -0.13 2.16
H 3.78 0.87 3.28
H -0.62 2.42 1.96
H 0.50 -1.58 2.83
H -2.17 1.63 0.26
C 2.71 1.50 1.51
C 1.50 2.32 1.96
H -2.71 -0.79 0.47
H 3.56 2.17 1.36
H 1.52 3.28 1.44
O -0.03 -2.86 -3.26
H 0.53 -0.99 -1.42
H -1.83 -2.10 -1.39
C -1.22 -0.34 -2.51
H -1.40 -0.01 -3.54
H 0.67 0.70 -0.18
H 1.57 2.54 3.03
H -3.03 -1.53 -2.54
H -1.46 1.74 -2.08
N 2.12 -0.33 3.20
H -0.20 0.74 3.56
H 3.81 -0.29 1.97
H -1.63 -2.29 -4.42
C -1.78 0.79 -1.63
C 3.16 0.42 2.50
C 0.28 -0.61 -2.41
H -1.88 -3.64 -3.30
C -1.42 -2.66 -3.41
SMILES: C1CNC[C@@H]2CC[C@H](CC3CCOCC3)C[C@@H]2C1

47
C16H29NO
H -1.32 0.64 0.08
C -1.65 -0.46 -2.34
C 0.53 2.44 1.24
H 0.89 1.67 3.89
C -1.35 -2.96 -2.17
H 0.18 -3.00 0.74
H 0.83 -0.96 -2.39
C -1.02 0.90 -2.00
H -0.71 2.18 4.46
C 0.76 -3.49 -0.05
H -1.75 1.70 -2.15
O 0.48 3.69 3.86
H 1.37 1.75 1.36
H -0.85 3.02 -0.29
H 1.57 -4.03 0.45
C 1.52 4.00 2.94
C 0.48 -1.30 -1.41
C -0.51 2.10 2.31
C -0.49 0.92 -0.57
H 1.87 4.09 0.83
H -0.19 1.12 -2.68
H -1.54 -0.66 -3.41
H 2.37 3.34 3.12
H 1.60 0.35 -0.59
H 1.70 -3.01 -1.90
C -0.02 2.32 -0.18
H -0.30 -5.36 -0.06
H -1.45 -1.63 -0.55
C 1.38 -2.48 -1.00
N -1.40 -4.02 -1.18
H -0.64 -3.17 -2.99
C 0.63 -0.12 -0.43
H -0.82 1.05 2.23
C -1.01 -1.61 -1.55
C 1.05 3.85 1.51
H 0.48 -4.94 -1.59
H -1.40 2.72 2.16
H 1.82 5.02 3.16
C 0.05 2.35 3.70
H 2.29 -2.06 -0.56
H 0.25 4.58 1.32
H -1.94 -4.79 -1.54
H 0.65 -0.52 0.59
H -2.72 -0.44 -2.13
H 0.76 2.64 -0.88
H -2.34 -2.89 -2.62
C -0.11 -4.53 -0.75
SMILES: C1CNC[C@@H]2CC[C@H](CC3CCOCC3)C[C@H]2C1